Calculated bonds broken and formed (isolated molecules, 298.15 K, bond dissociation enthalpies in kcal/mol, from a machine-learned potential, ±0.5 kcal/mol)

C=CN(C)CCF + F (hydrogen fluoride) → FCCF + C=CNC; broken C-N in C=CN(C)CCF 70.2, F-H in F (hydrogen fluoride) 136.3; formed C-F in FCCF 112.1, N-H in C=CNC 85.8; ΔH 206.5 - 197.9 = 8.6 kcal/mol

C=CN(C)CCO + [H][H] (hydrogen) → C=CNCCO + C (methane); broken N-C in C=CN(C)CCO 68.9, H-H in [H][H] (hydrogen) 104.1; formed N-H in C=CNCCO 85.4, C-H in C (methane) 104.7; ΔH 173.0 - 190.1 = -17.1 kcal/mol

C=CN(C)CCOC + [H][H] (hydrogen) → C=CN(C)C + COC (dimethyl ether); broken C-C in C=CN(C)CCOC 77.0, H-H in [H][H] (hydrogen) 104.1; formed C-H in C=CN(C)C 90.8, C-H in COC (dimethyl ether) 96.1; ΔH 181.1 - 186.9 = -5.8 kcal/mol

C=CN(C)COC + O (water) → C=CO (vinyl alcohol) + CNCOC; broken C-N in C=CN(C)COC 98.1, O-H in O (water) 118.6; formed C-O in C=CO (vinyl alcohol) 109.7, N-H in CNCOC 96.2; ΔH 216.7 - 205.9 = 10.8 kcal/mol